Computed electron affinities of radicals (gas phase, 298.15 K, machine-learned potential, ±0.6 kcal/mol):

| radical | anion | electron affinity (kcal/mol) |
| --- | --- | --- |
| [CH2]C(=O)Oc1cccc2ccc(S)cc12 | [CH2-]C(=O)Oc1cccc2ccc(S)cc12 | 54.9 |
| Cc1cccc([O])c1Cl | Cc1cccc([O-])c1Cl | 57.9 |
| CC(=O)Oc1cccc2ccc([S])cc12 | CC(=O)Oc1cccc2ccc([S-])cc12 | 60.6 |